Conformers (calculated, isolated molecules, atoms numbered as in the SMILES, hydrogens last, machine-learned potential, ±0.1 kcal/mol)

**CC(=O)C/C(O)=C\C(F)(F)F**

| conformer | shape | energy above the lowest (kcal/mol) |
| --- | --- | --- |
| 1 | C1-C2-C4-C5 -135°; C2-C4-C5-O6 -51°; C4-C5-O6-H17 22°; C5-C7-C8-F9 61°; hydrogen bond O6-H···O3 1.85 Å | 0.00 |
| 2 | C1-C2-C4-C5 -128°; C2-C4-C5-O6 -54°; C4-C5-O6-H17 21°; C5-C7-C8-F9 -178°; hydrogen bond O6-H···O3 1.88 Å | 0.01 |
| 3 | C1-C2-C4-C5 -141°; C2-C4-C5-O6 -48°; C4-C5-O6-H17 22°; C5-C7-C8-F9 -62°; hydrogen bond O6-H···O3 1.82 Å | 0.02 |

**CC(=O)C/C(O)=C\CC(=O)O**

| conformer | shape | energy above the lowest (kcal/mol) |
| --- | --- | --- |
| 1 | C1-C2-C4-C5 -130°; C2-C4-C5-O6 -57°; C4-C5-O6-H17 27°; C5-C7-C8-C9 -81°; C7-C8-C9-O10 88°; hydrogen bond O6-H···O3 1.89 Å | 0.00 |
| 2 | C1-C2-C4-C5 -133°; C2-C4-C5-O6 -57°; C4-C5-O6-H17 28°; C5-C7-C8-C9 -76°; C7-C8-C9-O10 43°; hydrogen bond O6-H···O3 1.88 Å | 0.45 |
| 3 | C1-C2-C4-C5 145°; C2-C4-C5-O6 49°; C4-C5-O6-H17 -27°; C5-C7-C8-C9 -77°; C7-C8-C9-O10 94°; hydrogen bond O6-H···O3 1.85 Å | 1.59 |
| 4 | C1-C2-C4-C5 -128°; C2-C4-C5-O6 -57°; C4-C5-O6-H17 26°; C5-C7-C8-C9 -96°; C7-C8-C9-O10 -98°; hydrogen bond O6-H···O3 1.90 Å | 1.62 |
| 5 | C1-C2-C4-C5 65°; C2-C4-C5-O6 -111°; C4-C5-O6-H17 176°; C5-C7-C8-C9 -96°; C7-C8-C9-O10 9° | 2.44 |